**Bonds broken and formed (computed, isolated molecules, 298.15 K, bond dissociation enthalpies in kJ/mol, machine-learned potential, ±2 kJ/mol)**

CN(C)c1cncc(C=O)c1 + N (ammonia) -> Nc1cncc(C=O)c1 + CNC (dimethylamine); broken C-N in CN(C)c1cncc(C=O)c1 402.2, N-H in N (ammonia) 448.6; formed C-N in Nc1cncc(C=O)c1 440.3, N-H in CNC (dimethylamine) 392.6; ΔH 850.8 - 832.9 = 17.9 kJ/mol